Computed dissociation curves (isolated molecules, molecules kept rigid in the shapes that they have in contact, zero with the same shapes far apart, from a machine-learned potential, ±0.4 kJ/mol)

**CC(C)[C@@H](F)Cl and NC=O (formamide), Cl···C**

distance (Å),interaction energy (kJ/mol)
3.26,-11.0
3.46,-19.9
3.66,-22.0
3.86,-20.9
4.06,-18.6
4.36,-14.8
4.66,-11.5
5.16,-7.5
5.66,-5.0
6.66,-2.5
7.66,-1.5
9.66,-0.6

**N=C(O)CCCl and CF (fluoromethane), H···F**

distance (Å),interaction energy (kJ/mol)
1.43,-4.1
1.63,-24.0
1.83,-28.1
2.03,-26.1
2.23,-22.2
2.53,-16.4
2.83,-11.8
3.33,-6.9
3.83,-4.2
4.83,-1.7
5.83,-0.8
7.83,-0.3